Computed bond lengths and angles (isolated molecules, atoms numbered as in the SMILES, hydrogens last):

**O=C(/C=C(\O)C1CCC1)CC1CC1**

bond: length (Å)
- O1=C2: 1.241
- C2-C3: 1.443
- C3=C4: 1.364
- C4-O5: 1.326
- C4-C6: 1.484
- C6-C7: 1.551
- C7-C8: 1.543
- C8-C9: 1.543
- C2-C10: 1.508
- C10-C11: 1.512
- C11-C12: 1.501
- C12-C13: 1.506
- C9-C6: 1.551
- C13-C11: 1.501
- C3-H14: 1.079
- O5-H15: 0.995
- C6-H16: 1.089
- C7-H17: 1.088
- C7-H18: 1.087
- C8-H19: 1.087
- C8-H20: 1.089
- C9-H21: 1.087
- C9-H22: 1.088
- C10-H23: 1.089
- C10-H24: 1.092
- C11-H25: 1.082
- C12-H26: 1.079
- C12-H27: 1.080
- C13-H28: 1.079
- C13-H29: 1.080

angle: value (degrees)
- O1-C2-C3: 121.8
- O1-C2-C10: 119.7
- C3-C2-C10: 118.4
- C2-C3-C4: 120.8
- C3-C4-O5: 121.9
- C3-C4-C6: 123.8
- O5-C4-C6: 114.3
- C4-C6-C7: 118.5
- C4-C6-C9: 118.1
- C7-C6-C9: 87.5
- C6-C7-C8: 88.3
- C7-C8-C9: 88.1
- C8-C9-C6: 88.3
- C2-C10-C11: 110.1

**O=C(/C=C(\O)C1CCC1)CC1CCC1**

bond: length (Å)
- O1=C2: 1.239
- C2-C3: 1.446
- C3=C4: 1.361
- C4-O5: 1.328
- C4-C6: 1.485
- C6-C7: 1.541
- C7-C8: 1.545
- C8-C9: 1.544
- C2-C10: 1.510
- C10-C11: 1.509
- C11-C12: 1.544
- C12-C13: 1.545
- C13-C14: 1.545
- C9-C6: 1.551
- C14-C11: 1.545
- C3-H15: 1.078
- O5-H16: 0.992
- C6-H17: 1.092
- C7-H18: 1.089
- C7-H19: 1.087
- C8-H20: 1.088
- C8-H21: 1.087
- C9-H22: 1.086
- C9-H23: 1.089
- C10-H24: 1.095
- C10-H25: 1.095
- C11-H26: 1.090
- C12-H27: 1.092
- C12-H28: 1.086
- C13-H29: 1.089
- C13-H30: 1.087
- C14-H31: 1.091
- C14-H32: 1.088

angle: value (degrees)
- O1-C2-C3: 121.9
- O1-C2-C10: 120.3
- C3-C2-C10: 117.8
- C2-C3-C4: 120.8
- C3-C4-O5: 122.3
- C3-C4-C6: 124.8
- O5-C4-C6: 112.9
- C4-C6-C7: 121.0
- C4-C6-C9: 117.4
- C7-C6-C9: 88.4
- C6-C7-C8: 88.0
- C7-C8-C9: 88.4
- C8-C9-C6: 87.7
- C2-C10-C11: 113.8

**O=C(/C=C(\O)[C@H]1CO1)CC1CC1**

bond: length (Å)
- O1=C2: 1.238
- C2-C3: 1.447
- C3=C4: 1.357
- C4-O5: 1.326
- C4-C6: 1.481
- C6-C7: 1.467
- C7-O8: 1.427
- C2-C9: 1.510
- C9-C10: 1.500
- C10-C11: 1.501
- C11-C12: 1.506
- O8-C6: 1.419
- C12-C10: 1.500
- C3-H13: 1.078
- O5-H14: 0.994
- C6-H15: 1.083
- C7-H16: 1.082
- C7-H17: 1.082
- C9-H18: 1.093
- C9-H19: 1.095
- C10-H20: 1.080
- C11-H21: 1.079
- C11-H22: 1.080
- C12-H23: 1.078
- C12-H24: 1.081

angle: value (degrees)
- O1-C2-C3: 121.7
- O1-C2-C9: 120.5
- C3-C2-C9: 117.8
- C2-C3-C4: 120.0
- C3-C4-O5: 123.8
- C3-C4-C6: 123.5
- O5-C4-C6: 112.7
- C4-C6-C7: 120.2
- C4-C6-O8: 116.5
- C7-C6-O8: 59.2
- C6-C7-O8: 58.7
- C7-O8-C6: 62.1
- C2-C9-C10: 113.7
- C9-C10-C11: 118.8

**O=C(/C=C(/O)[C@H]1CO1)CCCO**

bond: length (Å)
- O1=C2: 1.224
- C2-C3: 1.462
- C3=C4: 1.346
- C4-O5: 1.342
- C4-C6: 1.490
- C6-C7: 1.463
- C7-O8: 1.435
- C2-C9: 1.515
- C9-C10: 1.519
- C10-C11: 1.519
- C11-O12: 1.424
- O8-C6: 1.440
- C3-H13: 1.081
- O5-H14: 0.971
- C6-H15: 1.078
- C7-H16: 1.082
- C7-H17: 1.081
- C9-H18: 1.092
- C9-H19: 1.093
- C10-H20: 1.093
- C10-H21: 1.090
- C11-H22: 1.093
- C11-H23: 1.087
- O12-H24: 0.959

angle: value (degrees)
- O1-C2-C3: 123.2
- O1-C2-C9: 121.4
- C3-C2-C9: 115.4
- C2-C3-C4: 123.1
- C3-C4-O5: 120.4
- C3-C4-C6: 125.5
- O5-C4-C6: 114.1
- C4-C6-C7: 119.1
- C4-C6-O8: 112.3
- C7-C6-O8: 59.3
- C6-C7-O8: 59.6
- C7-O8-C6: 61.2
- C2-C9-C10: 113.5
- C9-C10-C11: 112.4

**O=C(/C=C(\O)[C@H]1CO1)CCCO**

bond: length (Å)
- O1=C2: 1.240
- C2-C3: 1.446
- C3=C4: 1.357
- C4-O5: 1.326
- C4-C6: 1.481
- C6-C7: 1.467
- C7-O8: 1.427
- C2-C9: 1.508
- C9-C10: 1.520
- C10-C11: 1.514
- C11-O12: 1.426
- O8-C6: 1.419
- C3-H13: 1.078
- O5-H14: 0.994
- C6-H15: 1.083
- C7-H16: 1.082
- C7-H17: 1.082
- C9-H18: 1.094
- C9-H19: 1.090
- C10-H20: 1.090
- C10-H21: 1.090
- C11-H22: 1.092
- C11-H23: 1.093
- O12-H24: 0.958

angle: value (degrees)
- O1-C2-C3: 121.5
- O1-C2-C9: 120.7
- C3-C2-C9: 117.8
- C2-C3-C4: 120.1
- C3-C4-O5: 123.8
- C3-C4-C6: 123.5
- O5-C4-C6: 112.7
- C4-C6-C7: 120.0
- C4-C6-O8: 116.5
- C7-C6-O8: 59.2
- C6-C7-O8: 58.7
- C7-O8-C6: 62.1
- C2-C9-C10: 114.0
- C9-C10-C11: 112.7